## Bonds broken and formed, calculated (gas phase, 298.15 K, bond dissociation enthalpies in kcal/mol, ±0.5 kcal/mol)

CN(C)c1ccc[nH]1 + BrBr -> Br + CN(C)c1ccc(Br)[nH]1
Broken: H-C in CN(C)c1ccc[nH]1 119.1, Br-Br in BrBr 46.0
Formed: H-Br in Br 87.2, C-Br in CN(C)c1ccc(Br)[nH]1 86.6
ΔH = 165.1 - 173.8 = -8.7 kcal/mol

CSc1ccc(O)[nH]1 + [H][H] -> CS + Oc1ccc[nH]1
Broken: S-C in CSc1ccc(O)[nH]1 92.2, H-H in [H][H] 104.1
Formed: S-H in CS 86.1, C-H in Oc1ccc[nH]1 120.2
ΔH = 196.3 - 206.3 = -10.0 kcal/mol

Cc1ccc(Br)[nH]1 + O -> Cc1ccc(O)[nH]1 + Br
Broken: C-Br in Cc1ccc(Br)[nH]1 87.1, O-H in O 118.6
Formed: C-O in Cc1ccc(O)[nH]1 115.3, Br-H in Br 87.2
ΔH = 205.7 - 202.5 = 3.2 kcal/mol